**Reaction enthalpies from bond strengths (computed, gas phase, 298.15 K, bond dissociation enthalpies in kJ/mol, machine-learned potential, ±2 kJ/mol)**

C=CN1CCN(C(C)C)CC1 + hydrogen fluoride, F -> CC(C)N1CCN(F)CC1 + ethylene, C=C
Broken: N-C in C=CN1CCN(C(C)C)CC1 407, F-H in hydrogen fluoride, F 570
Formed: N-F in CC(C)N1CCN(F)CC1 302, C-H in ethylene, C=C 462
ΔH = 977 - 764 = 213 kJ/mol

C=CC(C)=NC + methane, C -> C=CC(CC)=NC + hydrogen, [H][H]
Broken: C-H in C=CC(C)=NC 387, C-H in methane, C 438
Formed: C-C in C=CC(CC)=NC 334, H-H in hydrogen, [H][H] 435
ΔH = 825 - 769 = 56 kJ/mol